Calculated conformers of C=C/C(=C(\C#N)c1nsc(C(N)=O)n1)S(N)(=O)=O (isolated molecules, atoms numbered as in the SMILES, hydrogens last, from a machine-learned potential, ±0.1 kcal/mol)

conformer,shape,energy above the lowest (kcal/mol)
1,C1-C2-C3-C4 -41°; C3-C4-C7-N8 -51°; S9-C10-C11-N12 180°; C10-C11-N12-H22 0°; C2-C3-S15-N16 -100°; hydrogen bond N16-H···N8 2.18 Å,0.00
2,C1-C2-C3-C4 -175°; C3-C4-C7-N8 -51°; S9-C10-C11-N12 -179°; C10-C11-N12-H22 180°; C2-C3-S15-N16 -97°; hydrogen bond N16-H···N8 2.21 Å,1.30
3,C1-C2-C3-C4 35°; C3-C4-C7-N8 -58°; S9-C10-C11-N12 180°; C10-C11-N12-H22 0°; C2-C3-S15-N16 -105°; hydrogen bond N16-H···N8 2.12 Å,1.31
4,C1-C2-C3-C4 -43°; C3-C4-C7-N8 148°; S9-C10-C11-N12 -161°; C10-C11-N12-H22 173°; C2-C3-S15-N16 -102°; hydrogen bond N16-H···N14 2.11 Å,1.89
5,C1-C2-C3-C4 40°; C3-C4-C7-N8 148°; S9-C10-C11-N12 -163°; C10-C11-N12-H22 173°; C2-C3-S15-N16 -109°; hydrogen bond N16-H···N14 2.05 Å,2.85